Heats of reaction (computed, gas phase, 298.15 K, ±0.03 to 0.06 eV)

reaction: type; reaction enthalpy (eV)
CS(=O)(=O)c1cccc2c1OCN2 + O[N+](=O)[O-] (nitric acid) → CS(=O)(=O)c1c([N+](=O)[O-])ccc2c1OCN2 + O (water): nitration of the aromatic ring with nitric acid; -0.903
CS(=O)(=O)c1cccc2c1OCN2 + ClCl (chlorine) → CS(=O)(=O)c1cc(Cl)cc2c1OCN2 + Cl (hydrogen chloride): chlorination of the aromatic ring; -1.180
CS(=O)(=O)c1cccc2c1OCN2 + ClCl (chlorine) → O=S(=O)(CCl)c1cccc2c1OCN2 + Cl (hydrogen chloride): chlorination of a saturated carbon; -0.980
CS(=O)(=O)c1cccc2c1OCN2 + ClCl (chlorine) → CS(=O)(=O)c1cccc2c1OC(Cl)N2 + Cl (hydrogen chloride): chlorination of a saturated carbon; -1.491
CS(=O)(=O)c1ccccc1C(N)F + ClCl (chlorine) → CS(=O)(=O)c1ccc(Cl)cc1C(N)F + Cl (hydrogen chloride): chlorination of the aromatic ring; -1.250
CS(=O)(=O)c1ccccc1C(N)F + ClCl (chlorine) → CS(=O)(=O)c1cc(Cl)ccc1C(N)F + Cl (hydrogen chloride): chlorination of the aromatic ring; -1.230
CS(=O)(=O)c1ccccc1C(N)F + O[N+](=O)[O-] (nitric acid) → CS(=O)(=O)c1cccc([N+](=O)[O-])c1C(N)F + O (water): nitration of the aromatic ring with nitric acid; -0.938
CS(=O)(=O)c1ccccc1C(N)F + ClCl (chlorine) → NC(F)c1ccccc1S(=O)(=O)CCl + Cl (hydrogen chloride): chlorination of a saturated carbon; -0.978
CS(=O)(=O)c1ccccc1NC(=O)C1CCOC1 + ClCl (chlorine) → O=C(Nc1ccccc1S(=O)(=O)CCl)C1CCOC1 + Cl (hydrogen chloride): chlorination of a saturated carbon; -0.937
CS(=O)(=O)c1ccccc1NC(=O)C1CCOC1 + O (water) → CS(=O)(=O)c1ccccc1N + O=C(O)C1CCOC1: hydrolysis of the C(=O)-N bond; 0.119
CS(=O)(=O)c1ccccc1NC(=O)C1CCOC1 + ClCl (chlorine) → CS(=O)(=O)c1cc(Cl)ccc1NC(=O)C1CCOC1 + Cl (hydrogen chloride): chlorination of the aromatic ring; -1.222
CS(=O)(=O)c1ccccc1NC(=O)C1CCOC1 + ClCl (chlorine) → CS(=O)(=O)c1ccc(Cl)cc1NC(=O)C1CCOC1 + Cl (hydrogen chloride): chlorination of the aromatic ring; -1.255
CS(=O)(=O)c1ccccc1NS(=O)(=O)C1CCc2ccccc2C1 + ClCl (chlorine) → CS(=O)(=O)c1ccc(Cl)cc1NS(=O)(=O)C1CCc2ccccc2C1 + Cl (hydrogen chloride): chlorination of the aromatic ring; -1.198
CS(=O)(=O)c1ccccc1NS(=O)(=O)C1CCc2ccccc2C1 + O[N+](=O)[O-] (nitric acid) → CS(=O)(=O)c1cccc([N+](=O)[O-])c1NS(=O)(=O)C1CCc2ccccc2C1 + O (water): nitration of the aromatic ring with nitric acid; -1.026
CS(=O)(=O)c1ccccc1NS(=O)(=O)C1CCc2ccccc2C1 + ClCl (chlorine) → CS(=O)(=O)c1ccccc1NS(=O)(=O)C1CCc2ccccc2C1Cl + Cl (hydrogen chloride): chlorination of a saturated carbon; -1.278
CS(=O)(=O)c1ccccc1NS(=O)(=O)C1CCc2ccccc2C1 + ClCl (chlorine) → CS(=O)(=O)c1ccccc1NS(=O)(=O)C1(Cl)CCc2ccccc2C1 + Cl (hydrogen chloride): chlorination of a saturated carbon; -1.174
CS(=O)(=O)c1ccn(Cc2cnc[nH]2)n1 + ClCl (chlorine) → CS(=O)(=O)c1ccn(Cc2cnc(Cl)[nH]2)n1 + Cl (hydrogen chloride): chlorination of the aromatic ring; -1.166
CS(=O)(=O)c1ccn(Cc2cnc[nH]2)n1 + ClCl (chlorine) → CS(=O)(=O)c1nn(Cc2cnc[nH]2)cc1Cl + Cl (hydrogen chloride): chlorination of the aromatic ring; -0.985
CS(=O)(=O)c1ccn(Cc2cnc[nH]2)n1 + ClCl (chlorine) → CS(=O)(=O)c1ccn(C(Cl)c2cnc[nH]2)n1 + Cl (hydrogen chloride): chlorination of a saturated carbon; -1.141
CS(=O)(=O)c1ccn(Cc2cnc[nH]2)n1 + ClCl (chlorine) → O=S(=O)(CCl)c1ccn(Cc2cnc[nH]2)n1 + Cl (hydrogen chloride): chlorination of a saturated carbon; -0.999
CS(=O)(=O)c1cn[nH]c1 + ClCl (chlorine) → O=S(=O)(CCl)c1cn[nH]c1 + Cl (hydrogen chloride): chlorination of a saturated carbon; -1.020
CS(=O)(=O)c1cn[nH]c1 + O[N+](=O)[O-] (nitric acid) → CS(=O)(=O)c1cn[nH]c1[N+](=O)[O-] + O (water): nitration of the aromatic ring with nitric acid; -0.907
CS(=O)(=O)c1cn[nH]c1 + O[N+](=O)[O-] (nitric acid) → CS(=O)(=O)c1c[nH]nc1[N+](=O)[O-] + O (water): nitration of the aromatic ring with nitric acid; -0.961
CS(=O)(=O)c1cn[nH]c1 + ClCl (chlorine) → CS(=O)(=O)c1cn[nH]c1Cl + Cl (hydrogen chloride): chlorination of the aromatic ring; -1.053